Distorted molecules: calculated positions (Å), displacements from the relaxed shape (Å), forces (meV/Å, ±9) and work on the way back, half of force times distance (meV); atoms in the order of the SMILES, hydrogens last

**O=[N+]([O-])c1ccc(/C=C/C=C/c2ccco2)cc1**

{"atoms": ["O", "N", "O", "C", "C", "C", "C", "C", "C", "C", "C", "C", "C", "C", "C", "O", "C", "C", "H", "H", "H", "H", "H", "H", "H", "H", "H", "H", "H"],
 "positions": [[-2.028, 3.345, -5.468], [-0.976, 2.801, -5.399], [-0.178, 2.905, -6.294], [-0.593, 2.107, -4.216], [0.686, 1.607, -4.134], [1.01, 0.929, -2.924], [0.154, 0.735, -1.918], [0.498, 0.094, -0.729], [-0.14, -0.036, 0.44], [0.333, -0.824, 1.505], [-0.281, -1.079, 2.667], [0.164, -1.806, 3.845], [-0.416, -2.041, 4.986], [0.496, -2.774, 5.748], [1.575, -2.931, 4.962], [1.389, -2.299, 3.747], [-1.112, 1.407, -2.047], [-1.493, 2.122, -3.213], [1.331, 1.679, -4.959], [1.947, 0.502, -2.923], [1.587, -0.284, -0.745], [-1.183, 0.302, 0.524], [1.327, -1.255, 1.435], [-1.369, -0.643, 2.716], [-1.505, -1.717, 5.311], [0.387, -3.2, 6.78], [2.471, -3.348, 5.029], [-1.878, 1.373, -1.139], [-2.518, 2.57, -3.224]],
 "displacements": [[0.048, -0.027, 0.024], [-0.013, -0.066, 0.055], [-0.032, -0.009, 0.068], [-0.012, -0.047, 0.016], [0.01, 0.028, 0.021], [-0.015, 0.02, 0.069], [0.015, -0.073, -0.005], [-0.072, 0.009, -0.008], [0.007, 0.075, 0.037], [-0.028, 0.018, -0.031], [0.07, -0.037, 0.004], [0.042, -0.039, 0.036], [0.044, 0.02, -0.022], [-0.003, 0.041, -0.003], [-0.012, -0.008, 0.011], [0.008, -0.005, -0.019], [0.013, 0.0, -0.015], [-0.003, 0.043, -0.029], [-0.022, 0.02, 0.032], [-0.056, 0.049, -0.007], [0.016, 0.046, 0.02], [-0.031, 0.015, 0.035], [-0.037, -0.009, -0.031], [-0.013, 0.002, -0.03], [-0.055, 0.055, -0.004], [-0.005, 0.021, 0.039], [-0.074, 0.045, -0.042], [-0.046, 0.025, 0.079], [-0.059, 0.028, 0.063]],
 "forces": [[-3172.0, 854.0, 668.0], [1145.0, 559.0, -955.0], [1974.0, -549.0, -1311.0], [789.0, 509.0, -1030.0], [-1000.0, -1013.0, 2279.0], [564.0, 1026.0, -3756.0], [-4052.0, 2440.0, 273.0], [3701.0, -1571.0, 1389.0], [-2044.0, -14.0, -682.0], [1962.0, -953.0, 1267.0], [-3759.0, 1378.0, 356.0], [-50.0, 2210.0, -4967.0], [-4958.0, 668.0, 3322.0], [545.0, -1469.0, 2313.0], [-2078.0, 1605.0, -1100.0], [853.0, -1097.0, 1309.0], [-1779.0, 156.0, 1257.0], [-1640.0, -1407.0, 3745.0], [771.0, 74.0, -692.0], [1982.0, -881.0, 378.0], [-1700.0, 302.0, 103.0], [457.0, 81.0, 56.0], [168.0, 130.0, -370.0], [2025.0, -871.0, 314.0], [2638.0, -710.0, -884.0], [70.0, 639.0, -1357.0], [3438.0, -1813.0, 659.0], [1768.0, 57.0, -2157.0], [1383.0, -342.0, -425.0]],
 "work": [[80.0], [52.0], [74.0], [25.0], [-5.0], [124.0], [120.0], [146.0], [20.0], [56.0], [156.0], [134.0], [139.0], [34.0], [0.0], [6.0], [21.0], [82.0], [19.0], [78.0], [6.0], [5.0], [-2.0], [19.0], [90.0], [20.0], [182.0], [125.0], [59.0]]}

Sum of the work: 1865 meV. Energy above the relaxed shape: 1886 meV

**Fc1ccc(CCCC2CC2)cc1**

{"atoms": ["F", "C", "C", "C", "C", "C", "C", "C", "C", "C", "C", "C", "C", "H", "H", "H", "H", "H", "H", "H", "H", "H", "H", "H", "H", "H", "H", "H"],
 "positions": [[1.898, 4.069, -1.885], [1.302, 3.265, -1.002], [2.004, 2.608, -0.049], [1.323, 1.81, 0.881], [-0.021, 1.614, 0.796], [-0.746, 0.674, 1.773], [-0.461, -0.801, 1.47], [-0.995, -1.221, 0.073], [-0.698, -2.686, -0.162], [0.683, -3.074, -0.734], [-0.577, -3.112, -1.631], [-0.762, 2.287, -0.233], [-0.111, 3.09, -1.137], [3.091, 2.809, 0.035], [1.908, 1.287, 1.677], [-0.435, 0.944, 2.698], [-1.8, 0.85, 1.692], [0.644, -1.008, 1.519], [-0.888, -1.404, 2.226], [-2.063, -1.055, 0.037], [-0.55, -0.626, -0.677], [-1.156, -3.392, 0.498], [1.326, -2.26, -0.916], [1.093, -4.005, -0.435], [-0.91, -4.133, -1.883], [-0.72, -2.364, -2.356], [-1.817, 2.119, -0.301], [-0.617, 3.606, -1.941]],
 "displacements": [[-0.022, 0.023, 0.017], [0.022, 0.012, 0.024], [-0.007, -0.021, -0.018], [-0.017, -0.003, 0.01], [0.02, -0.004, 0.009], [-0.007, -0.021, 0.025], [0.005, -0.019, 0.018], [-0.012, 0.005, -0.018], [-0.003, -0.011, 0.029], [0.029, -0.019, -0.002], [-0.01, 0.035, -0.021], [-0.025, 0.02, -0.002], [-0.024, 0.001, 0.009], [0.014, 0.021, 0.005], [0.01, -0.034, 0.02], [-0.017, 0.022, -0.068], [0.015, -0.029, -0.015], [0.035, -0.038, 0.014], [0.041, -0.012, -0.005], [-0.001, -0.011, 0.002], [-0.026, -0.01, 0.015], [-0.018, -0.014, -0.006], [-0.024, -0.007, 0.015], [-0.012, -0.028, -0.038], [0.029, -0.005, -0.023], [-0.042, 0.041, 0.032], [-0.01, -0.011, 0.011], [0.004, 0.01, -0.006]],
 "forces": [[337.0, 150.0, -90.0], [-2292.0, -254.0, -680.0], [1576.0, 362.0, 804.0], [1496.0, -556.0, 570.0], [-2085.0, -108.0, -334.0], [293.0, -338.0, -3451.0], [1152.0, 719.0, -1233.0], [295.0, -1162.0, 2086.0], [842.0, 138.0, -1857.0], [-2662.0, 539.0, -274.0], [550.0, -1809.0, 2012.0], [1084.0, -696.0, 802.0], [1336.0, 427.0, 6.0], [-840.0, -329.0, -55.0], [-561.0, 552.0, -776.0], [839.0, 569.0, 3104.0], [-653.0, 123.0, 39.0], [-892.0, 286.0, -157.0], [-655.0, -742.0, 795.0], [-392.0, 81.0, -28.0], [582.0, 653.0, -915.0], [-169.0, -215.0, 309.0], [858.0, 625.0, -40.0], [371.0, -504.0, 121.0], [64.0, 801.0, 10.0], [-26.0, 690.0, -768.0], [-397.0, 4.0, -51.0], [-55.0, -8.0, 47.0]],
 "work": [[3.0], [35.0], [17.0], [9.0], [22.0], [41.0], [15.0], [23.0], [29.0], [43.0], [56.0], [21.0], [16.0], [9.0], [20.0], [106.0], [7.0], [22.0], [11.0], [0.0], [18.0], [-2.0], [13.0], [-3.0], [1.0], [-2.0], [-2.0], [0.0]]}

Sum of the work: 529 meV. Energy above the relaxed shape: 527 meV